# Calculated bonds broken and formed (isolated molecules, 298.15 K, bond dissociation enthalpies in kcal/mol, from a machine-learned potential, ±0.6 kcal/mol)

CC(=O)Oc1nc(C(=O)O)cs1 + hydrogen peroxide (OO) -> peracetic acid (CC(=O)OO) + O=C(O)c1csc(O)n1; broken O-C in CC(=O)Oc1nc(C(=O)O)cs1 98.6, O-O in hydrogen peroxide (OO) 50.1; formed O-O in peracetic acid (CC(=O)OO) 45.8, C-O in O=C(O)c1csc(O)n1 114.2; ΔH 148.7 - 160.0 = -11.3 kcal/mol